# Proton affinities, computed (gas phase, 298.15 K, ±2 kJ/mol)

## COc1cncc(Cc2ccccc2)c1

| ion formed | atom | proton affinity (kJ/mol) |
| --- | --- | --- |
| COc1c[nH+]cc(Cc2ccccc2)c1 | N | 965.1 |
| C[OH+]c1cncc(Cc2ccccc2)c1 | O | 775.4 |

## O=[N+]([O-])N1CCC(c2ccccc2)CC1

| ion formed | atom | proton affinity (kJ/mol) |
| --- | --- | --- |
| O=[N+]([O-])[NH+]1CCC(c2ccccc2)CC1 | N | 839.5 |

## CC(=O)Oc1ccc2ccc(C3CC3)nc2c1

| ion formed | atom | proton affinity (kJ/mol) |
| --- | --- | --- |
| CC(=O)Oc1ccc2ccc(C3CC3)[nH+]c2c1 | N | 978.6 |
| CC(=[OH+])Oc1ccc2ccc(C3CC3)nc2c1 | O | 850.8 |
| CC(=O)[OH+]c1ccc2ccc(C3CC3)nc2c1 | O | 770.6 |

## CCCC(C)(C)S(C)(=O)=O

| ion formed | atom | proton affinity (kJ/mol) |
| --- | --- | --- |
| CCCC(C)(C)S(C)(=O)=[OH+] | O | 836.3 |

## O=Cc1cc(-c2ccccc2)n[nH]1

| ion formed | atom | proton affinity (kJ/mol) |
| --- | --- | --- |
| O=Cc1cc(-c2ccccc2)[nH+][nH]1 | N | 888.4 |
| [OH+]=Cc1cc(-c2ccccc2)n[nH]1 | O | 825.5 |

## O=C(O)C1CNCN1

| ion formed | atom | proton affinity (kJ/mol) |
| --- | --- | --- |
| O=C(O)C1CNC[NH2+]1 | N | 932.3 |
| O=C(O)C1C[NH2+]CN1 | N | 927.3 |

## C=CC([SiH3])NC=COC

| ion formed | atom | proton affinity (kJ/mol) |
| --- | --- | --- |
| C=CC([SiH3])[NH2+]C=COC | N | 941.9 |